Bonds broken and formed, computed (isolated molecules, 298.15 K, bond dissociation enthalpies in kJ/mol, ±1.9 kJ/mol):

Oc1c[nH]c(Cl)n1 + methane, C → Cc1nc(O)c[nH]1 + hydrogen chloride, Cl; broken C-Cl in Oc1c[nH]c(Cl)n1 416, C-H in methane, C 438; formed C-C in Cc1nc(O)c[nH]1 463, Cl-H in hydrogen chloride, Cl 431; ΔH 854 - 894 = -40 kJ/mol